**Geometry, calculated (isolated molecules, Å, at the energy minimum)**

29
C7H14N2O5S
H 2.19 0.75 -2.13
H 1.08 -1.61 0.46
H 2.29 0.43 -0.40
C -0.48 0.60 0.09
H -2.49 -1.07 1.08
H -1.64 0.27 2.86
C 1.65 0.36 -1.28
H -1.43 1.13 0.09
O 1.07 -0.11 2.12
O 2.48 -1.81 -1.62
H 0.67 2.22 -0.77
H -1.71 2.01 2.43
H -1.00 -1.68 1.84
C -1.55 -1.60 0.91
H -1.79 -2.61 0.57
O 0.90 2.29 1.54
O -1.64 1.42 -2.18
C -0.72 -0.91 -0.16
C 0.40 1.19 -1.01
C -1.09 1.20 2.78
H 2.25 -2.74 -1.66
N 0.51 -1.65 -0.38
H -0.63 1.45 3.73
H -1.29 -0.95 -1.09
C 1.28 -1.10 -1.48
O 0.19 1.39 -3.34
N -0.42 1.33 -2.29
S 0.28 1.00 1.67
H 0.66 -1.20 -2.39

Structure: C[C@@H]1N[C@H](O)C[C@@H]([N+](=O)[O-])[C@@H]1S(C)(=O)=O

20
C6H11F2N
H -2.05 0.80 0.03
H 0.32 1.71 -1.43
H 1.20 -2.63 -0.24
C -1.32 0.43 -0.69
C 0.86 -2.18 0.71
H 1.73 -2.03 1.35
H -1.78 -1.58 0.10
C -0.97 -1.03 -0.38
C -0.06 2.20 0.58
C 1.02 0.08 -0.16
H 1.48 -0.33 -1.07
H 0.19 -2.88 1.20
F 1.12 2.88 0.68
H -1.74 0.55 -1.68
H 1.81 0.42 0.51
C 0.02 1.18 -0.52
H -0.29 1.77 1.55
N 0.18 -0.92 0.50
F -1.02 3.13 0.29
H -0.70 -1.56 -1.31

Structure: CN1CC[C@@H](C(F)F)C1